**Calculated geometry (gas phase, Å, at the energy minimum)**

COC(=O)c1cc([Si](C)(C)C)no1, C8H13NO3Si:

26
COC(=O)c1cc([Si](C)(C)C)no1
C -3.163 1.577 -0.184
H 5.383 -0.349 1.869
H -1.924 0.186 -2.880
O 3.544 -1.362 0.302
O 3.890 0.765 0.954
C -2.870 -1.361 0.695
N -0.039 1.467 0.396
H -3.076 1.917 0.848
C 5.275 0.441 1.131
H -3.907 -1.608 0.464
Si -2.243 -0.017 -0.434
H 5.742 1.356 1.473
H -2.822 -1.049 1.739
C 1.724 0.129 0.367
H -2.763 2.362 -0.826
C -2.310 -0.582 -2.209
H -3.337 -0.803 -2.506
H 5.707 0.114 0.189
H -4.221 1.451 -0.415
C 0.674 -0.623 -0.042
C -0.434 0.277 -0.007
H -1.719 -1.487 -2.358
H 0.698 -1.660 -0.323
C 3.140 -0.251 0.532
H -2.280 -2.272 0.590
O 1.333 1.383 0.637

Rotational constants (GHz): 1.817, 0.304, 0.284

C=CC1CCN(S)CC1, C7H13NS:

22
C=CC1CCN(S)CC1
H -0.899 -2.043 1.742
N 0.942 -1.137 1.437
H 2.618 0.030 1.075
C -1.443 1.628 -2.562
H -0.907 -0.295 2.011
H -2.058 -0.818 -0.104
H 1.562 -0.412 -1.104
H 1.588 1.324 -0.800
C -0.968 -0.865 -0.070
H 1.205 0.950 1.607
C 1.149 0.380 -0.474
H -0.420 -0.186 -2.756
C -0.370 0.420 -0.644
H -0.760 1.270 -0.072
H 1.085 -0.631 3.729
C -0.517 -1.097 1.363
C -0.749 0.599 -2.079
C 1.539 0.114 0.971
H -1.685 1.701 -3.612
H -1.785 2.426 -1.916
H -0.654 -1.714 -0.683
S 1.527 -1.642 2.941

Rotational constants (GHz): 4.242, 0.665, 0.606

CN(C)[C@H]1O[C@H]1C=O, C5H9NO2:

17
CN(C)[C@H]1O[C@H]1C=O
C -0.804 -0.117 0.472
H 0.489 -2.087 -0.772
H 1.120 0.018 2.200
C 1.311 -0.655 1.368
C -0.925 1.928 -1.035
C -1.611 0.939 -0.154
N 0.588 -0.188 0.194
H 1.883 -1.071 -1.176
O -1.320 2.171 -2.149
H 1.016 -1.674 1.659
H -1.300 -1.053 0.744
H -2.660 0.767 -0.359
H -0.036 2.406 -0.601
H 2.377 -0.654 1.153
O -1.234 0.990 1.229
C 0.819 -1.055 -0.953
H 0.287 -0.666 -1.820

Rotational constants (GHz): 3.444, 1.492, 1.192

CN(C)[C@H]1O[C@@H]1C=O, C5H9NO2:

17
CN(C)[C@H]1O[C@@H]1C=O
C 0.054 0.715 2.045
H -0.449 2.042 -0.335
H 0.094 -0.206 2.623
H 0.692 1.451 2.529
C -0.095 -0.640 0.121
O 0.264 -2.518 -2.882
H -0.977 1.086 2.047
H 1.081 2.452 0.459
H -0.006 -0.046 -2.016
H -0.008 -1.531 0.735
C 0.559 1.682 -0.103
C -0.298 -2.206 -1.862
H -0.855 -2.937 -1.250
N 0.549 0.467 0.696
O -1.410 -0.511 -0.462
C -0.298 -0.819 -1.318
H 1.104 1.519 -1.028

Rotational constants (GHz): 5.045, 1.096, 1.031